## Computed acidities (gas phase, 298.15 K, from a machine-learned potential, ±1.9 kJ/mol)

### Nc1ccc(CC(=S)CCO)cc1

ion formed,atom,deprotonation enthalpy (kJ/mol)
[NH-]c1ccc(CC(=S)CCO)cc1,N,1490
Nc1ccc(CC(=S)CC[O-])cc1,O,1497

### O=C(O)C(=S)CCCl

ion formed,atom,deprotonation enthalpy (kJ/mol)
O=C([O-])C(=S)CCCl,O,1370

### O=C(O)C(=S)Cc1ccc(Cl)cc1

ion formed,atom,deprotonation enthalpy (kJ/mol)
O=C([O-])C(=S)Cc1ccc(Cl)cc1,O,1376

### O=C(O)CC(=S)CBr

ion formed,atom,deprotonation enthalpy (kJ/mol)
O=C(O)[CH-]C(=S)CBr,C,1352
O=C([O-])CC(=S)CBr,O,1376

### O=C(O)CC(=S)CC1CCC1

ion formed,atom,deprotonation enthalpy (kJ/mol)
O=C(O)[CH-]C(=S)CC1CCC1,C,1366
O=C([O-])CC(=S)CC1CCC1,O,1391

### O=[N+]([O-])CC(=S)S

ion formed,atom,deprotonation enthalpy (kJ/mol)
O=[N+]([O-])CC(=S)[S-],S,1318
O=[N+]([O-])[CH-]C(=S)S,C,1322

### OB(O)CC=S

ion formed,atom,deprotonation enthalpy (kJ/mol)
[O-]B(O)CC=S,O,1453

### OC(=S)CCl

ion formed,atom,deprotonation enthalpy (kJ/mol)
[O-]C(=S)CCl,O,1347

### OC(=S)Cc1ccccc1

ion formed,atom,deprotonation enthalpy (kJ/mol)
[O-]C(=S)Cc1ccccc1,O,1375